## Deprotonation enthalpies, calculated (gas phase, 298.15 K, ±0.5 kcal/mol)

### COC1CC(=O)N([N+](=O)[O-])C1

| ion formed | atom | deprotonation enthalpy (kcal/mol) |
| --- | --- | --- |
| COC1[CH-]C(=O)N([N+](=O)[O-])C1 | C | 344.5 |

### COC1CNC(=O)C1

| ion formed | atom | deprotonation enthalpy (kcal/mol) |
| --- | --- | --- |
| COC1C[N-]C(=O)C1 | N | 359.2 |
| COC1[CH-]C(=O)NC1 | C | 366.7 |

### CON1CC(C#N)CC1=O

| ion formed | atom | deprotonation enthalpy (kcal/mol) |
| --- | --- | --- |
| CON1CC(C#N)[CH-]C1=O | C | 352.9 |
| CON1C[C-](C#N)CC1=O | C | 360.5 |

### CON1CC(C(=O)O)CC1=O

| ion formed | atom | deprotonation enthalpy (kcal/mol) |
| --- | --- | --- |
| CON1CC(C(=O)[O-])CC1=O | O | 333.7 |
| CON1CC(C(=O)O)[CH-]C1=O | C | 350.2 |
| CON1C[C-](C(=O)O)CC1=O | C | 355.6 |

### CON1CC(C(C)(C)C)CC1=O

| ion formed | atom | deprotonation enthalpy (kcal/mol) |
| --- | --- | --- |
| CON1CC(C(C)(C)C)[CH-]C1=O | C | 364.4 |

### CON1CC(C(N)=O)CC1=O

| ion formed | atom | deprotonation enthalpy (kcal/mol) |
| --- | --- | --- |
| CON1CC(C([NH-])=O)CC1=O | N | 348.3 |
| CON1CC(C(N)=O)[CH-]C1=O | C | 355.0 |
| CON1C[C-](C(N)=O)CC1=O | C | 361.7 |

### CON1CC(C2CC2)CC1=O

| ion formed | atom | deprotonation enthalpy (kcal/mol) |
| --- | --- | --- |
| CON1CC(C2CC2)[CH-]C1=O | C | 365.2 |